Effects of one substituent, calculated (isolated molecules, 298.15 K, ±0.5 kcal/mol)

**Bond dissociation enthalpy**

{"substituent": "tert-butyl", "molecule": "CC(=O)c1cccc(NC(=O)CC(C)(C)C)c1", "product": "CC(=O)c1cc[c]c(NC(=O)CC(C)(C)C)c1 + [H]", "bond_dissociation_enthalpy_kcal_per_mol": 113.3}
{"substituent": "H", "molecule": "CC(=O)Nc1cccc(C(C)=O)c1", "product": "CC(=O)Nc1[c]ccc(C(C)=O)c1 + [H]", "bond_dissociation_enthalpy_kcal_per_mol": 113.3}
{"substituent": "hydroxymethyl", "molecule": "CC(=O)c1cccc(NC(=O)CCO)c1", "product": "CC(=O)c1cc[c]c(NC(=O)CCO)c1 + [H]", "bond_dissociation_enthalpy_kcal_per_mol": 113.5}
{"substituent": "bromo", "molecule": "CC(=O)c1cccc(NC(=O)CBr)c1", "product": "CC(=O)c1cc[c]c(NC(=O)CBr)c1 + [H]", "bond_dissociation_enthalpy_kcal_per_mol": 113.5}
{"substituent": "carbamoyl", "molecule": "CC(=O)c1cccc(NC(=O)CC(N)=O)c1", "product": "CC(=O)c1cc[c]c(NC(=O)CC(N)=O)c1 + [H]", "bond_dissociation_enthalpy_kcal_per_mol": 113.7}

{"substituent": "nitro", "molecule": "O=[N+]([O-])CNS(=O)(=O)CS", "product": "O=[N+]([O-])CNS(=O)(=O)[CH]S + [H]", "bond_dissociation_enthalpy_kcal_per_mol": 92.1}
{"substituent": "formyl", "molecule": "O=CCNS(=O)(=O)CS", "product": "O=CCNS(=O)(=O)[CH]S + [H]", "bond_dissociation_enthalpy_kcal_per_mol": 92.5}
{"substituent": "methylthio", "molecule": "CSCNS(=O)(=O)CS", "product": "CSCNS(=O)(=O)[CH]S + [H]", "bond_dissociation_enthalpy_kcal_per_mol": 92.9}
{"substituent": "bromo", "molecule": "O=S(=O)(CS)NCBr", "product": "O=S(=O)([CH]S)NCBr + [H]", "bond_dissociation_enthalpy_kcal_per_mol": 93.1}
{"substituent": "methoxycarbonyl", "molecule": "COC(=O)CNS(=O)(=O)CS", "product": "COC(=O)CNS(=O)(=O)[CH]S + [H]", "bond_dissociation_enthalpy_kcal_per_mol": 93.9}

**Proton affinity**

{"substituent": "cyano", "molecule": "N#Cc1cccnc1C#N", "product": "N#Cc1ccc[nH+]c1C#N", "proton_affinity_kcal_per_mol": 197.3}
{"substituent": "trifluoromethyl", "molecule": "N#Cc1cccnc1C(F)(F)F", "product": "N#Cc1ccc[nH+]c1C(F)(F)F", "proton_affinity_kcal_per_mol": 201.7}
{"substituent": "chloro", "molecule": "N#Cc1cccnc1Cl", "product": "N#Cc1ccc[nH+]c1Cl", "proton_affinity_kcal_per_mol": 204.4}
{"substituent": "benzyl", "molecule": "N#Cc1cccnc1Cc1ccccc1", "product": "N#Cc1ccc[nH+]c1Cc1ccccc1", "proton_affinity_kcal_per_mol": 220.4}
{"substituent": "dimethylamino", "molecule": "CN(C)c1ncccc1C#N", "product": "CN(C)c1[nH+]cccc1C#N", "proton_affinity_kcal_per_mol": 221.2}